# Geometry (calculated, gas phase, Å, at the energy minimum)

## C=CCC[P@@H]S, C4H9PS

Rotational constants (GHz): 3.023, 1.546, 1.243

15
C=CCC[P@@H]S
C -1.89 1.03 -0.37
H -2.91 1.13 -0.05
H 0.55 0.60 -1.22
H -1.32 1.94 -0.51
H 2.84 1.54 1.75
C -1.34 -0.16 -0.59
H -1.94 -1.06 -0.44
H 1.90 -1.36 -0.44
H 0.45 -2.14 0.16
H 0.08 -0.91 -1.99
C 0.91 -1.17 -0.03
C 0.07 -0.37 -1.04
H -0.19 -0.20 1.93
P 1.17 -0.44 1.64
S 1.62 1.58 1.20

## CC1(N)OCCO1, C4H9NO2

Rotational constants (GHz): 4.319, 2.541, 2.435

16
CC1(N)OCCO1
H -0.52 1.73 1.55
H -0.53 -2.34 -0.57
C -0.57 -1.47 -1.22
O -1.01 -0.09 0.66
H 0.10 -1.61 -2.06
H -1.09 1.18 -1.56
H 1.70 1.37 0.94
H 1.78 -0.08 1.97
C 1.21 0.43 1.21
C -0.16 -0.24 -0.45
H 0.48 0.94 -1.97
H -1.59 -1.35 -1.59
O 1.12 -0.43 0.08
H -0.50 0.29 2.60
C -0.26 0.67 1.61
N -0.16 1.01 -1.19

## NCCC[C@@H](Cl)[C@H]1CO1, C6H12ClNO

Rotational constants (GHz): 1.737, 0.788, 0.623

21
NCCC[C@@H](Cl)[C@H]1CO1
C 0.59 -1.07 0.97
C 1.09 1.01 -0.37
H 1.33 1.56 0.55
H -2.28 -3.12 1.19
O -0.59 -2.98 -0.09
H 1.62 -1.36 0.76
H 1.39 2.67 -1.69
N -0.61 2.68 -0.92
H 0.30 1.44 -2.32
Cl 0.66 -0.30 2.60
H -0.37 3.26 -0.13
H -0.85 0.35 0.26
H 0.10 -2.99 1.91
H -0.98 3.30 -1.63
H -0.11 -0.66 -0.98
C 0.09 -0.09 -0.07
C -1.63 -2.40 0.71
C 0.58 1.99 -1.41
H -2.12 -1.54 0.27
C -0.24 -2.32 1.13
H 2.03 0.57 -0.73

## N#Cc1ccc(CO[P@@](=O)(O)OP(=O)(O)O)cc1, C8H9NO7P2

Rotational constants (GHz): 0.552, 0.255, 0.200

27
N#Cc1ccc(CO[P@@](=O)(O)OP(=O)(O)O)cc1
H -0.39 -3.00 2.74
N 1.49 2.08 -4.72
O 0.14 -1.64 0.65
C 0.23 1.71 -2.48
H -1.37 1.58 2.04
H -2.75 0.61 -1.30
H -2.89 1.32 1.15
C -1.07 1.20 -2.49
O 2.55 -1.29 1.21
H 0.66 2.04 0.87
H 1.86 2.41 -1.27
P -0.54 -1.05 1.99
H 1.86 -3.78 -0.71
H 2.16 -0.69 1.88
O 1.97 -2.84 -0.56
C -1.84 1.05 1.21
C 0.18 1.82 -0.08
O 1.33 -3.50 1.84
C -1.12 1.31 -0.08
P 1.53 -2.42 0.87
O 0.44 -0.18 2.67
O -1.07 -2.30 2.75
C 0.86 2.02 -1.27
C -1.74 1.01 -1.29
C 0.93 1.91 -3.71
H -1.54 0.97 -3.43
O -1.85 -0.37 1.52

## CCN1CCC[C@@H](NN)[C@H]1Br, C7H16BrN3

Rotational constants (GHz): 0.925, 0.641, 0.517

27
CCN1CCC[C@@H](NN)[C@H]1Br
H 1.32 1.95 0.97
C 0.62 -0.73 1.25
C -0.57 0.32 -2.18
C 0.28 1.74 1.21
H -0.85 0.33 2.39
C -0.51 1.58 -0.08
Br -2.10 -1.43 0.29
N -0.07 0.39 -0.81
H 0.81 0.55 2.95
H 0.22 -1.63 -0.70
N 0.49 -1.92 2.06
C -0.09 -0.78 -0.10
H -0.45 -0.71 -2.51
H 1.19 -3.77 1.92
H -0.47 -1.98 2.37
H -0.36 2.45 -0.72
C 0.17 1.26 -3.12
H -1.58 1.50 0.13
H 1.68 -0.63 0.99
H 1.23 1.02 -3.13
C 0.18 0.48 2.06
H -1.65 0.53 -2.18
H -0.22 1.15 -4.13
H 0.05 2.30 -2.83
N 0.81 -3.09 1.28
H -0.03 -3.47 0.87
H -0.11 2.60 1.76

## C=NC(=O)CC(F)(F)F, C4H4F3NO

Rotational constants (GHz): 2.834, 1.189, 1.041

13
C=NC(=O)CC(F)(F)F
H 0.11 -3.19 0.61
C -0.53 0.88 -0.68
C 0.93 1.22 -0.52
H -0.67 0.47 -1.68
H -1.09 1.81 -0.57
N -0.76 -1.45 0.04
C -0.04 -2.14 0.82
F 1.31 2.13 -1.42
F 1.71 0.14 -0.69
F 1.20 1.71 0.69
O -1.61 0.23 1.35
H 0.44 -1.71 1.71
C -1.00 -0.11 0.36